Conformers, computed (isolated molecules, atoms numbered as in the SMILES, hydrogens last, ±0.004 eV):

CC(=O)O[C@H](CCN)CC(=O)O:

conformer: shape | ΔE (eV)
1: C1-C2-O4-C5 179°; C2-O4-C5-C6 -81°; O4-C5-C6-C7 -62°; C5-C6-C7-N8 -89°; C6-C7-N8-H21 -80°; hydrogen bond O12-H···N8 1.79 Å | 0.000
2: C1-C2-O4-C5 -180°; C2-O4-C5-C6 -101°; O4-C5-C6-C7 63°; C5-C6-C7-N8 65°; C6-C7-N8-H21 -78°; hydrogen bond N8-H···O3 2.23 Å | 0.028
3: C1-C2-O4-C5 179°; C2-O4-C5-C6 -83°; O4-C5-C6-C7 -173°; C5-C6-C7-N8 -50°; C6-C7-N8-H21 -179° | 0.051
4: C1-C2-O4-C5 -175°; C2-O4-C5-C6 -159°; O4-C5-C6-C7 60°; C5-C6-C7-N8 58°; C6-C7-N8-H21 165° | 0.065
5: C1-C2-O4-C5 -176°; C2-O4-C5-C6 -85°; O4-C5-C6-C7 171°; C5-C6-C7-N8 -178°; C6-C7-N8-H21 64° | 0.067

CC(=O)O[C@H]1Cc2cc[nH]c2[C@]1(Cl)N(C)C:

1: C1-C2-O4-C5 174°; C2-O4-C5-C6 152°; C11-C12-N14-C15 46° | 0.000
2: C1-C2-O4-C5 -179°; C2-O4-C5-C6 81°; C11-C12-N14-C15 -174° | 0.058
3: C1-C2-O4-C5 179°; C2-O4-C5-C6 77°; C11-C12-N14-C15 -175° | 0.058
4: C1-C2-O4-C5 178°; C2-O4-C5-C6 87°; C11-C12-N14-C15 177° | 0.097
5: C1-C2-O4-C5 179°; C2-O4-C5-C6 117°; C11-C12-N14-C15 -175° | 0.163